# Electron affinities of radicals (computed, gas phase, 298.15 K, ±0.5 kcal/mol)

{"radical": "N#CN1CCN(C([NH])=O)CC1", "anion": "N#CN1CCN(C([NH-])=O)CC1", "electron_affinity_kcal_per_mol": 72.7}
{"radical": "[CH2]C(=O)CC(C)(N)O", "anion": "[CH2-]C(=O)CC(C)(N)O", "electron_affinity_kcal_per_mol": 56.5}
{"radical": "CC(=O)[CH]C(C)(N)O", "anion": "CC(=O)[CH-]C(C)(N)O", "electron_affinity_kcal_per_mol": 53.5}
{"radical": "CC(=O)CC(C)([NH])O", "anion": "CC(=O)CC(C)([NH-])O", "electron_affinity_kcal_per_mol": 38.2}
{"radical": "CC(=O)CC(C)(N)[O]", "anion": "CC(=O)CC(C)(N)[O-]", "electron_affinity_kcal_per_mol": 55.2}